Calculated positions (Å), relaxed molecules. Atoms in the order of the SMILES, hydrogens last

## OB(O)N1C=CNC=C1

atom,x (Å),y (Å),z (Å)
O1,-2.707,0.281,0.341
B2,-1.709,0.177,-0.602
O3,-1.910,0.187,-1.963
N4,-0.379,0.057,-0.135
C5,-0.046,0.071,1.241
C6,1.184,-0.210,1.671
N7,2.224,-0.601,0.794
C8,1.962,-0.282,-0.560
C9,0.736,-0.002,-1.004
H10,-3.591,0.332,-0.018
H11,-2.820,0.294,-2.231
H12,-0.842,0.317,1.922
H13,1.422,-0.191,2.722
H14,3.132,-0.293,1.101
H15,2.801,-0.321,-1.234
H16,0.541,0.187,-2.045

Double bonds: C5=C6, C8=C9

Angles: O1–B2–O3 125°, O1–B2–N4 117°, O3–B2–N4 118°, B2–N4–C5 123°, B2–N4–C9 123°, C5–N4–C9 114°, N4–C5–C6 122°, C5–C6–N7 122°, C6–N7–C8 113°, N7–C8–C9 122°, N4–C9–C8 122°

## CC(=O)CN[C@H](OC(C)=O)C(=O)O

atom,x (Å),y (Å),z (Å)
C1,1.174,-3.126,-1.930
C2,1.536,-2.070,-0.925
O3,2.422,-2.215,-0.114
C4,0.719,-0.798,-0.974
N5,1.348,0.228,-0.170
C6,0.494,1.189,0.418
O7,-0.514,0.542,1.228
C8,-1.354,1.388,1.858
C9,-2.391,0.647,2.642
O10,-1.255,2.586,1.771
C11,-0.198,1.990,-0.680
O12,-1.201,1.643,-1.243
O13,0.494,3.093,-0.981
H14,1.535,-2.816,-2.912
H15,1.636,-4.071,-1.660
H16,0.093,-3.238,-2.002
H17,0.614,-0.483,-2.014
H18,-0.287,-1.056,-0.625
H19,1.969,-0.203,0.503
H20,1.070,1.864,1.045
H21,-2.984,1.353,3.212
H22,-1.915,-0.073,3.303
H23,-3.029,0.098,1.952
H24,0.022,3.528,-1.702

Double bonds: C2=O3, C8=O10, C11=O12

Angles: C1–C2–O3 123°, C1–C2–C4 116°, O3–C2–C4 121°, C2–C4–N5 110°, C4–N5–C6 117°, N5–C6–O7 110°, N5–C6–C11 109°, O7–C6–C11 109°, C6–O7–C8 115°, O7–C8–C9 111°, O7–C8–O10 123°, C9–C8–O10 126°, C6–C11–O12 124°, C6–C11–O13 111°, O12–C11–O13 124°

C6 [C@H]: H20, O7, C11 anticlockwise seen from N5

## C=CO[C@H](/C=C\B(O)O)C(C)=O

atom,x (Å),y (Å),z (Å)
C1,2.586,2.514,-0.893
C2,1.994,1.422,-0.423
O3,0.871,0.907,-1.002
C4,0.138,0.012,-0.181
C5,-0.784,-0.767,-1.076
C6,-1.204,-2.018,-0.850
B7,-0.802,-2.959,0.342
O8,-0.523,-2.549,1.605
O9,-0.732,-4.290,0.052
C10,-0.693,0.761,0.863
C11,-1.074,2.177,0.572
O12,-1.041,0.176,1.870
H13,3.500,2.857,-0.437
H14,2.181,3.051,-1.736
H15,2.382,0.862,0.421
H16,0.815,-0.655,0.358
H17,-1.098,-0.216,-1.956
H18,-1.853,-2.444,-1.608
H19,-0.706,-1.613,1.786
H20,-0.497,-4.803,0.829
H21,-1.510,2.243,-0.424
H22,-0.179,2.800,0.563
H23,-1.773,2.529,1.324

Double bonds: C1=C2, C5=C6, C10=O12

Angles: C1–C2–O3 122°, C2–O3–C4 115°, O3–C4–C5 107°, O3–C4–C10 112°, C5–C4–C10 109°, C4–C5–C6 125°, C5–C6–B7 127°, C6–B7–O8 125°, C6–B7–O9 116°, O8–B7–O9 119°, C4–C10–C11 118°, C4–C10–O12 119°, C11–C10–O12 123°

C4 [C@H]: H16, C5, C10 anticlockwise seen from O3
C5=C6 Z: C4 and B7 on the same side

## CN(C)C[C@H](C#N)[N+](=O)[O-]

atom,x (Å),y (Å),z (Å)
C1,1.625,-0.890,-0.385
N2,0.191,-0.874,-0.147
C3,-0.244,-2.132,0.440
C4,-0.209,0.240,0.678
C5,-0.245,1.525,-0.146
C6,-0.715,2.654,0.653
N7,-1.058,3.529,1.324
N8,-1.185,1.320,-1.314
O9,-0.714,1.477,-2.425
O10,-2.328,1.002,-1.048
H11,1.871,-1.731,-1.030
H12,2.199,-0.984,0.548
H13,1.940,0.017,-0.897
H14,-1.324,-2.122,0.563
H15,0.019,-2.948,-0.230
H16,0.223,-2.323,1.417
H17,0.454,0.411,1.539
H18,-1.216,0.067,1.054
H19,0.715,1.763,-0.593

Double bond: N8=O9
Triple bond: C6#N7

Angles: C1–N2–C3 111°, C1–N2–C4 112°, C3–N2–C4 111°, N2–C4–C5 110°, C4–C5–C6 111°, C4–C5–N8 108°, C6–C5–N8 109°, C5–C6–N7 177°, C5–N8–O9 117°, C5–N8–O10 117°, O9–N8–O10 127°

C5 [C@H]: H19, C6, N8 anticlockwise seen from C4

## N#Cc1ccc(C[C@H](O)B(O)O)cc1

atom,x (Å),y (Å),z (Å)
N1,1.986,4.718,2.555
C2,1.702,3.731,2.020
C3,1.352,2.508,1.356
C4,1.179,1.338,2.095
C5,0.848,0.157,1.443
C6,0.684,0.123,0.057
C7,0.265,-1.143,-0.635
C8,-1.259,-1.210,-0.829
O9,-1.936,-1.162,0.429
B10,-1.713,-2.566,-1.533
O11,-1.314,-2.917,-2.786
O12,-2.511,-3.431,-0.871
C13,0.856,1.305,-0.667
C14,1.190,2.490,-0.032
H15,1.311,1.358,3.167
H16,0.726,-0.753,2.015
H17,0.753,-1.206,-1.610
H18,0.584,-2.008,-0.050
H19,-1.561,-0.349,-1.439
H20,-1.705,-0.345,0.881
H21,-0.766,-2.263,-3.217
H22,-2.737,-3.067,-0.010
H23,0.735,1.294,-1.743
H24,1.332,3.399,-0.598

Triple bond: N1#C2
Aromatic bonds: C3:C4, C3:C14, C4:C5, C5:C6, C6:C13, C13:C14

Angles: N1–C2–C3 180°, C2–C3–C4 120°, C2–C3–C14 120°, C4–C3–C14 120°, C3–C4–C5 120°, C4–C5–C6 121°, C5–C6–C7 121°, C5–C6–C13 119°, C7–C6–C13 121°, C6–C7–C8 112°, C7–C8–O9 111°, C7–C8–B10 112°, O9–C8–B10 106°, C8–B10–O11 123°, C8–B10–O12 120°, O11–B10–O12 117°, C6–C13–C14 121°, C3–C14–C13 120°

C8 [C@H]: H19, O9, B10 anticlockwise seen from C7

## N#CCCOCOCc1ccc(N)cc1

atom,x (Å),y (Å),z (Å)
N1,0.583,4.548,-4.774
C2,0.301,3.540,-4.282
C3,-0.063,2.285,-3.628
C4,-0.325,2.499,-2.146
O5,-0.681,1.240,-1.617
C6,-1.061,1.308,-0.267
O7,-0.020,1.702,0.574
C8,1.055,0.760,0.626
C9,0.645,-0.566,1.197
C10,0.224,-0.665,2.524
C11,-0.175,-1.879,3.059
C12,-0.159,-3.038,2.276
N13,-0.611,-4.251,2.798
C14,0.256,-2.945,0.948
C15,0.649,-1.720,0.421
H16,-0.953,1.879,-4.106
H17,0.744,1.567,-3.761
H18,-1.139,3.217,-2.002
H19,0.565,2.895,-1.653
H20,-1.845,2.057,-0.129
H21,-1.424,0.310,-0.019
H22,1.476,0.621,-0.372
H23,1.803,1.241,1.253
H24,0.204,0.222,3.143
H25,-0.500,-1.939,4.090
H26,-0.239,-5.065,2.340
H27,-0.538,-4.325,3.799
H28,0.264,-3.831,0.325
H29,0.961,-1.664,-0.614

Triple bond: N1#C2
Aromatic bonds: C9:C10, C9:C15, C10:C11, C11:C12, C12:C14, C14:C15

Angles: N1–C2–C3 179°, C2–C3–C4 111°, C3–C4–O5 106°, C4–O5–C6 113°, O5–C6–O7 113°, C6–O7–C8 113°, O7–C8–C9 113°, C8–C9–C10 120°, C8–C9–C15 121°, C10–C9–C15 118°, C9–C10–C11 121°, C10–C11–C12 120°, C11–C12–N13 120°, C11–C12–C14 119°, N13–C12–C14 121°, C12–C14–C15 120°, C9–C15–C14 121°

## CN(C)C/C=C/c1ccc(F)cc1

atom,x (Å),y (Å),z (Å)
C1,-3.559,1.522,1.829
N2,-2.244,0.940,1.636
C3,-1.218,1.899,2.002
C4,-2.086,0.506,0.255
C5,-0.839,-0.295,0.061
C6,0.090,-0.006,-0.856
C7,1.326,-0.754,-1.115
C8,2.300,-0.185,-1.940
C9,3.500,-0.835,-2.204
C10,3.713,-2.073,-1.632
F11,4.867,-2.716,-1.877
C12,2.771,-2.680,-0.819
C13,1.581,-2.017,-0.566
H14,-3.715,2.417,1.206
H15,-3.683,1.807,2.872
H16,-4.327,0.791,1.578
H17,-1.275,2.817,1.393
H18,-1.338,2.175,3.049
H19,-0.232,1.461,1.868
H20,-2.087,1.363,-0.441
H21,-2.953,-0.111,0.008
H22,-0.720,-1.143,0.727
H23,-0.057,0.876,-1.472
H24,2.116,0.787,-2.378
H25,4.257,-0.396,-2.837
H26,2.974,-3.656,-0.402
H27,0.837,-2.493,0.056

Double bond: C5=C6
Aromatic bonds: C7:C8, C7:C13, C8:C9, C9:C10, C10:C12, C12:C13

Angles: C1–N2–C3 110°, C1–N2–C4 110°, C3–N2–C4 111°, N2–C4–C5 112°, C4–C5–C6 124°, C5–C6–C7 127°, C6–C7–C8 119°, C6–C7–C13 123°, C8–C7–C13 118°, C7–C8–C9 122°, C8–C9–C10 118°, C9–C10–F11 119°, C9–C10–C12 122°, F11–C10–C12 119°, C10–C12–C13 119°, C7–C13–C12 121°

C5=C6 E: C4 and C7 on opposite sides

## O/C(=C\Oc1ccccc1)C1CC1

atom,x (Å),y (Å),z (Å)
O1,2.180,-0.082,0.928
C2,1.313,-1.001,0.423
C3,-0.008,-0.809,0.460
O4,-0.490,0.316,1.107
C5,-1.420,1.076,0.440
C6,-1.634,0.985,-0.930
C7,-2.590,1.809,-1.520
C8,-3.317,2.714,-0.759
C9,-3.083,2.798,0.612
C10,-2.141,1.980,1.216
C11,1.950,-2.204,-0.127
C12,3.192,-2.751,0.531
C13,3.289,-2.090,-0.810
H14,1.649,0.639,1.285
H15,-0.731,-1.517,0.083
H16,-1.056,0.296,-1.526
H17,-2.757,1.741,-2.587
H18,-4.055,3.350,-1.225
H19,-3.643,3.498,1.215
H20,-1.951,2.024,2.278
H21,1.254,-2.924,-0.532
H22,3.291,-3.824,0.585
H23,3.569,-2.201,1.379
H24,3.735,-1.109,-0.846
H25,3.454,-2.712,-1.677

Double bond: C2=C3
Aromatic bonds: C5:C6, C5:C10, C6:C7, C7:C8, C8:C9, C9:C10

Angles: O1–C2–C3 122°, O1–C2–C11 115°, C3–C2–C11 124°, C2–C3–O4 118°, C3–O4–C5 117°, O4–C5–C6 123°, O4–C5–C10 116°, C6–C5–C10 121°, C5–C6–C7 119°, C6–C7–C8 121°, C7–C8–C9 119°, C8–C9–C10 120°, C5–C10–C9 119°, C2–C11–C12 119°, C2–C11–C13 120°, C12–C11–C13 60°, C11–C12–C13 60°, C11–C13–C12 60°

C2=C3 Z: O1 and O4 on the same side